**Electron affinities of radicals (computed, gas phase, 298.15 K, from a machine-learned potential, ±0.6 kcal/mol)**

radical: anion, electron affinity (kcal/mol)
[CH2]S(=O)(=O)C(CC=O)Cc1ccc([N+](=O)[O-])cc1: [CH2-]S(=O)(=O)C(CC=O)Cc1ccc([N+](=O)[O-])cc1, 64.2
CS(=O)(=O)[C](CC=O)Cc1ccc([N+](=O)[O-])cc1: CS(=O)(=O)[C-](CC=O)Cc1ccc([N+](=O)[O-])cc1, 61.5
CS(=O)(=O)C([CH]C=O)Cc1ccc([N+](=O)[O-])cc1: CS(=O)(=O)C([CH-]C=O)Cc1ccc([N+](=O)[O-])cc1, 70.7
[CH2]S(=O)(=O)C1CC(C2CC2)CO1: [CH2-]S(=O)(=O)C1CC(C2CC2)CO1, 53.2
CS(=O)(=O)[C]1CC(C2CC2)CO1: CS(=O)(=O)[C-]1CC(C2CC2)CO1, 35.3
CCC[N]C(=O)CCc1ccccc1: CCC[N-]C(=O)CCc1ccccc1, 64.2
CCCNC(=O)[CH]Cc1ccccc1: CCCNC(=O)[CH-]Cc1ccccc1, 38.7